# Calculated reaction enthalpies from bond strengths (isolated molecules, 298.15 K, bond dissociation enthalpies in kcal/mol, machine-learned potential, ±0.5 kcal/mol)

FC(F)c1nnno1 + chlorine, ClCl -> hydrogen chloride, Cl + FC(F)(Cl)c1nnno1; broken H-C in FC(F)c1nnno1 97.0, Cl-Cl in chlorine, ClCl 57.8; formed H-Cl in hydrogen chloride, Cl 103.0, C-Cl in FC(F)(Cl)c1nnno1 77.2; ΔH 154.8 - 180.2 = -25.4 kcal/mol